A relaxed molecule: calculated positions (bohr); atoms in no particular order

16
C7H6N2O
C -0.487 -3.513 2.945
C -2.154 -3.582 0.815
C -3.470 -3.459 -1.044
C 1.199 3.335 -1.523
H 3.065 3.058 -2.340
H -4.584 -3.305 -2.709
C -0.685 2.322 -3.273
H -0.878 1.981 1.756
C 2.095 -0.630 0.928
N 1.490 -2.130 3.042
O 3.474 -1.367 -0.727
H -0.936 -4.678 4.567
H 2.180 3.070 2.426
N -2.231 1.511 -4.587
H 0.869 5.354 -1.318
C 1.054 2.032 1.045

Bonds of each atom but hydrogen, with their lengths:
C1: C2 2.706, N10 2.415, H12 2.047
C2: C1 2.706, C3 2.281
C3: C2 2.281, H6 2.009
C4: H5 2.056, C7 2.764, H15 2.056, C16 2.883
C7: C4 2.764, N14 2.185
C9: N10 2.662, O11 2.277, C16 2.861
N10: C1 2.415, C9 2.662
O11: C9 2.277
N14: C7 2.185
C16: C4 2.883, H8 2.059, C9 2.861, H13 2.062

Double bonds: C1=N10, C9=O11
Triple bonds: C2#C3, C7#N14

SMILES: C#C/C=N\C(=O)CCC#N

Atoms in the order of the SMILES: C3, C2, C1, N10, C9, O11, C16, C4, C7, N14